**Enthalpies of isomers of C14H16ClN3O3S (computed, gas phase, 298.15 K, machine-learned potential, ±0.9 kcal/mol)**

isomer	enthalpy above the lowest of these (kcal/mol)
CCS(=O)(=O)c1cc(NN)c2c(Cl)cc(C(N)=O)cc2c1C	0.0
O=C[C@H]1S[C@H](Cl)C[C@@H]1NC(=O)c1ccc2c(c1)NC[C@@H]2NO	17.7